# Computed conformers (gas phase, atoms numbered as in the SMILES, hydrogens last, ±0.4 kJ/mol)

## CO[C@H]1CCCCCC[C@H]1CC(=O)O

conformer,shape,energy above the lowest (kJ/mol)
1,C1-O2-C3-C4 67°; C9-C10-C11-C12 -166°; C10-C11-C12-O13 15°; C11-C12-O14-H34 -177°,0.0
2,C1-O2-C3-C4 78°; C9-C10-C11-C12 -179°; C10-C11-C12-O13 -118°; C11-C12-O14-H34 -179°,2.0
3,C1-O2-C3-C4 154°; C9-C10-C11-C12 -160°; C10-C11-C12-O13 51°; C11-C12-O14-H34 -179°,2.0
4,C1-O2-C3-C4 67°; C9-C10-C11-C12 -67°; C10-C11-C12-O13 -17°; C11-C12-O14-H34 178°,5.5
5,C1-O2-C3-C4 79°; C9-C10-C11-C12 76°; C10-C11-C12-O13 105°; C11-C12-O14-H34 179°,6.1

## CS(=O)(=O)CNC(=O)CC(=O)O

conformer,shape,energy above the lowest (kJ/mol)
1,C1-S2-C5-N6 67°; S2-C5-N6-C7 -103°; C5-N6-C7-O8 -8°; N6-C7-C9-C10 -94°; C7-C9-C10-O11 16°,0.0
2,C1-S2-C5-N6 -70°; S2-C5-N6-C7 102°; C5-N6-C7-O8 3°; N6-C7-C9-C10 143°; C7-C9-C10-O11 -151°; hydrogen bond O12-H···O8 1.76 Å,2.6
3,C1-S2-C5-N6 67°; S2-C5-N6-C7 -99°; C5-N6-C7-O8 -6°; N6-C7-C9-C10 -119°; C7-C9-C10-O11 -135°,5.9
4,C1-S2-C5-N6 -65°; S2-C5-N6-C7 -94°; C5-N6-C7-O8 -12°; N6-C7-C9-C10 -31°; C7-C9-C10-O11 29°; hydrogen bond N6-H···O11 1.93 Å,8.6
5,C1-S2-C5-N6 -72°; S2-C5-N6-C7 96°; C5-N6-C7-O8 4°; N6-C7-C9-C10 -136°; C7-C9-C10-O11 -122°,10.3

## COC[C@H]1N[C@@H]1C=O

conformer,shape,energy above the lowest (kJ/mol)
1,C1-O2-C3-C4 -179°; O2-C3-C4-N5 -155°; N5-C6-C7-O8 -14°,0.0
2,C1-O2-C3-C4 -73°; O2-C3-C4-N5 93°; N5-C6-C7-O8 -14°,2.3
3,C1-O2-C3-C4 -178°; O2-C3-C4-N5 92°; N5-C6-C7-O8 -14°,3.6
4,C1-O2-C3-C4 -75°; O2-C3-C4-N5 -150°; N5-C6-C7-O8 -15°,4.9

## CON(SC)C(=O)O

conformer,shape,energy above the lowest (kJ/mol)
1,C1-O2-N3-S4 -87°; O2-N3-S4-C5 -76°; O2-N3-C6-O7 164°; N3-C6-O8-H15 8°; hydrogen bond O8-H···O2 1.87 Å,0.0
2,C1-O2-N3-S4 107°; O2-N3-S4-C5 74°; O2-N3-C6-O7 18°; N3-C6-O8-H15 -175°,4.3
3,C1-O2-N3-S4 -117°; O2-N3-S4-C5 -69°; O2-N3-C6-O7 -16°; N3-C6-O8-H15 -4°,7.1
4,C1-O2-N3-S4 85°; O2-N3-S4-C5 -119°; O2-N3-C6-O7 -171°; N3-C6-O8-H15 -8°; hydrogen bond O8-H···O2 1.89 Å,8.6
5,C1-O2-N3-S4 127°; O2-N3-S4-C5 -96°; O2-N3-C6-O7 16°; N3-C6-O8-H15 10°,15.4

## C=C/C=C(\C(=O)O)C(=O)C#N

conformer,shape,energy above the lowest (kJ/mol)
1,C1-C2-C3-C4 -180°; C3-C4-C5-O6 0°; C4-C5-O7-H16 0°; C3-C4-C8-O9 180°; hydrogen bond O7-H···O9 1.73 Å,0.0
2,C1-C2-C3-C4 -178°; C3-C4-C5-O6 -43°; C4-C5-O7-H16 179°; C3-C4-C8-O9 169°,8.9
3,C1-C2-C3-C4 179°; C3-C4-C5-O6 28°; C4-C5-O7-H16 -178°; C3-C4-C8-O9 20°,12.8
4,C1-C2-C3-C4 179°; C3-C4-C5-O6 -115°; C4-C5-O7-H16 179°; C3-C4-C8-O9 -174°,13.7
5,C1-C2-C3-C4 -179°; C3-C4-C5-O6 149°; C4-C5-O7-H16 179°; C3-C4-C8-O9 -15°,15.5

## C#C[C@]1(O[C@H]2CC[C@@]3(C(C)=O)OC[C@@H]23)CCN[C@H](B(O)O)C1

conformer,shape,energy above the lowest (kJ/mol)
1,C2-C3-O4-C5 52°; C3-O4-C5-C6 131°; C7-C8-C9-C10 -53°; N17-C18-B19-O20 -162°; C18-B19-O20-H41 -177°; C2 on C3 equatorial; O4 on C3 axial; B19 on C18 equatorial; hydrogen bond O21-H···N17 2.22 Å,0.0
2,C2-C3-O4-C5 -38°; C3-O4-C5-C6 172°; C7-C8-C9-C10 -52°; N17-C18-B19-O20 -172°; C18-B19-O20-H41 -175°; C2 on C3 axial; O4 on C3 equatorial; B19 on C18 axial; hydrogen bond O21-H···N17 2.18 Å,5.9
3,C2-C3-O4-C5 54°; C3-O4-C5-C6 122°; C7-C8-C9-C10 127°; N17-C18-B19-O20 178°; C18-B19-O20-H41 180°; hydrogen bond O21-H···N17 2.17 Å,14.9
4,C2-C3-O4-C5 51°; C3-O4-C5-C6 133°; C7-C8-C9-C10 126°; N17-C18-B19-O20 -157°; C18-B19-O20-H41 -177°,17.1